Bonds broken and formed, calculated (gas phase, 298.15 K, bond dissociation enthalpies in kcal/mol, machine-learned potential, ±0.5 kcal/mol):

OB(O)C(O)(O)CBr + hydrogen chloride, Cl -> OB(O)C(O)(O)CCl + hydrogen bromide, Br; broken C-Br in OB(O)C(O)(O)CBr 72.5, Cl-H in hydrogen chloride, Cl 103.0; formed C-Cl in OB(O)C(O)(O)CCl 85.9, Br-H in hydrogen bromide, Br 87.2; ΔH 175.5 - 173.1 = 2.4 kcal/mol